**Bond strengths (calculated, isolated molecules, 298.15 K, machine-learned potential, ±0.5 kcal/mol)**

O=CCC(=O)c1ccc(C(F)(F)F)cc1:

| bond | radicals formed | bond dissociation enthalpy (kcal/mol) |
| --- | --- | --- |
| C-F | O=CCC(=O)c1ccc([C](F)F)cc1 + fluorine atom, [F] | 116.5 |
| C-H | O=CCC(=O)c1c[c]c(C(F)(F)F)cc1 + hydrogen atom, [H] | 114.3 |
| C-H | O=CCC(=O)c1[c]cc(C(F)(F)F)cc1 + hydrogen atom, [H] | 113.0 |
| C-C | O=CCC(=O)c1cc[c]cc1 + F[C](F)F | 109.5 |
| C-C | O=[C]CC=O + FC(F)(F)c1cc[c]cc1 | 98.0 |
| C-H | O=C[CH]C(=O)c1ccc(C(F)(F)F)cc1 + hydrogen atom, [H] | 90.2 |
| C-H | O=[C]CC(=O)c1ccc(C(F)(F)F)cc1 + hydrogen atom, [H] | 89.8 |
| C-C | formyl radical, [CH]=O + [CH2]C(=O)c1ccc(C(F)(F)F)cc1 | 76.1 |
| C-C | [CH2]C=O + O=[C]c1ccc(C(F)(F)F)cc1 | 75.9 |

CCC1CC(=O)N(OC(C)=O)C1:

| bond | radicals formed | bond dissociation enthalpy (kcal/mol) |
| --- | --- | --- |
| C-H | [CH2]CC1CC(=O)N(OC(C)=O)C1 + hydrogen atom, [H] | 101.6 |
| C-H | [CH2]C(=O)ON1CC(CC)CC1=O + hydrogen atom, [H] | 98.9 |
| C-H | C[CH]C1CC(=O)N(OC(C)=O)C1 + hydrogen atom, [H] | 98.1 |
| C-H | CC[C]1CC(=O)N(OC(C)=O)C1 + hydrogen atom, [H] | 96.2 |
| C-H | CCC1[CH]C(=O)N(OC(C)=O)C1 + hydrogen atom, [H] | 95.5 |
| C-C | CCC1CC(=O)N(O[C]=O)C1 + methyl radical, [CH3] | 95.0 |
| C-H | CCC1[CH]N(OC(C)=O)C(=O)C1 + hydrogen atom, [H] | 94.4 |
| C-C | methyl radical, [CH3] + [CH2]C1CC(=O)N(OC(C)=O)C1 | 89.1 |
| C-C | ethyl radical, [CH2]C + CC(=O)ON1C[CH]CC1=O | 86.9 |
| C-O | CCC1CC(=O)N([O])C1 + acetyl radical, C[C]=O | 68.9 |
| N-O | CCC1C[N]C(=O)C1 + CC([O])=O | 58.8 |

CSCN(C)C(=O)C[N+](=O)[O-]:

| bond | radicals formed | bond dissociation enthalpy (kcal/mol) |
| --- | --- | --- |
| C-H | CSCN(C)C(=O)[CH][N+](=O)[O-] + hydrogen atom, [H] | 97.1 |
| C-H | [CH2]SCN(C)C(=O)C[N+](=O)[O-] + hydrogen atom, [H] | 95.2 |
| C-H | [CH2]N(CSC)C(=O)C[N+](=O)[O-] + hydrogen atom, [H] | 95.1 |
| C-N | C[N]CSC + O=[C]C[N+](=O)[O-] | 94.0 |
| C-H | CS[CH]N(C)C(=O)C[N+](=O)[O-] + hydrogen atom, [H] | 93.0 |
| C-N | CSC[N]C(=O)C[N+](=O)[O-] + methyl radical, [CH3] | 89.4 |
| C-N | [CH2]SC + C[N]C(=O)C[N+](=O)[O-] | 85.2 |
| C-C | CSCN(C)[C]=O + [CH2][N+](=O)[O-] | 82.3 |
| C-S | methyl radical, [CH3] + CN(C[S])C(=O)C[N+](=O)[O-] | 76.1 |
| C-S | C[S] + [CH2]N(C)C(=O)C[N+](=O)[O-] | 68.2 |
| C-N | [CH2]C(=O)N(C)CSC + O=[N+][O-] | 54.5 |

CN(CC(F)(F)F)c1ncco1:

| bond | radicals formed | bond dissociation enthalpy (kcal/mol) |
| --- | --- | --- |
| C-F | CN(C[C](F)F)c1ncco1 + fluorine atom, [F] | 126.9 |
| C-H | CN(CC(F)(F)F)c1nc[c]o1 + hydrogen atom, [H] | 121.9 |
| C-H | CN(CC(F)(F)F)c1n[c]co1 + hydrogen atom, [H] | 118.8 |
| C-N | C[N]CC(F)(F)F + [c]1ncco1 | 107.4 |
| C-H | [CH2]N(CC(F)(F)F)c1ncco1 + hydrogen atom, [H] | 93.3 |
| C-H | CN([CH]C(F)(F)F)c1ncco1 + hydrogen atom, [H] | 93.2 |
| C-C | [CH2]N(C)c1ncco1 + F[C](F)F | 91.4 |
| C-N | C[N]c1ncco1 + [CH2]C(F)(F)F | 71.2 |
| C-N | methyl radical, [CH3] + FC(F)(F)C[N]c1ncco1 | 69.7 |